Enthalpies of isomers of C13H22N2O6S, calculated (gas phase, 298.15 K, ±0.3 kcal/mol)

isomer	relative enthalpy (kcal/mol)
C[C@H]1CCN[C@@]2(/C=N/O)OC[C@H]2[C@@](CO)(S(=O)(=O)CC=O)C1	0.0
C[C@H]1CCN[C@]2(/C=N/O)OC[C@@H]2[C@@](CO)(S(=O)(=O)CC=O)C1	2.8
C[C@H]1CCN[C@]2(/C=N\O)OC[C@@H]2[C@](CO)(S(=O)(=O)CC=O)C1	4.5
C[C@H]1CCN[C@]2(/C=N\O)OC[C@H]2[C@](CO)(S(=O)(=O)CC=O)C1	5.5